**Acidities (calculated, gas phase, 298.15 K, ±0.5 kcal/mol)**

Cc1nnncc1S(=O)(=O)NC1CC2CCCCC21

| ion formed | atom | deprotonation enthalpy (kcal/mol) |
| --- | --- | --- |
| Cc1nnncc1S(=O)(=O)[N-]C1CC2CCCCC21 | N | 325.8 |

C=CCCC(=O)SCN(C)C

| ion formed | atom | deprotonation enthalpy (kcal/mol) |
| --- | --- | --- |
| C=CC[CH-]C(=O)SCN(C)C | C | 353.3 |

Cc1ccc(CC(C)OC(=O)CCN)cc1

| ion formed | atom | deprotonation enthalpy (kcal/mol) |
| --- | --- | --- |
| Cc1ccc(CC(C)OC(=O)[CH-]CN)cc1 | C | 366.4 |
| Cc1ccc(CC(C)OC(=O)CC[NH-])cc1 | N | 385.0 |

NC(=O)CC=NC[N+](=O)[O-]

| ion formed | atom | deprotonation enthalpy (kcal/mol) |
| --- | --- | --- |
| NC(=O)[CH-]C=NC[N+](=O)[O-] | C | 332.8 |
| NC(=O)CC=N[CH-][N+](=O)[O-] | C | 335.5 |
| [NH-]C(=O)CC=NC[N+](=O)[O-] | N | 349.3 |

C=C(C)C(CO)CCO

| ion formed | atom | deprotonation enthalpy (kcal/mol) |
| --- | --- | --- |
| C=C(C)C(CO)CC[O-] | O | 354.1 |
| C=C(C)C(C[O-])CCO | O | 354.2 |

C=Cc1ccc(S)c(C)c1

| ion formed | atom | deprotonation enthalpy (kcal/mol) |
| --- | --- | --- |
| C=Cc1ccc([S-])c(C)c1 | S | 335.2 |